Electron affinities of radicals (calculated, gas phase, 298.15 K, ±0.6 kcal/mol)

| radical | anion | electron affinity (kcal/mol) |
| --- | --- | --- |
| [NH]Cc1cnccc1Cc1ccccc1 | [NH-]Cc1cnccc1Cc1ccccc1 | 33.6 |